**Vibrations, computed (gas phase, harmonic)**

C(=N/C[C@H]1CO1)/C1CC1, C7H11NO:

Frequencies (harmonic, cm-1): 45, 74, 92, 164, 235, 295, 323, 384, 470, 592, 654, 770, 778, 837, 858, 878, 892, 940, 954, 969, 986, 1042, 1056, 1081, 1097, 1122, 1125, 1164, 1182, 1205, 1210, 1226, 1266, 1296, 1357, 1372, 1431, 1444, 1475, 1511, 1516, 1530, 1713, 3020, 3064, 3078, 3122, 3129, 3148, 3152, 3221, 3224, 3236, 3250
Zero-point energy: 450 kJ/mol
Entropy at 298.15 K (vibrations below 60 cm^-1 counted as 60): 391.5 J/(mol K)
Rotational constants (GHz): 3.262, 1.032, 0.911

C(=N\C[C@H]1CO1)/C1CC1, C7H11NO:

Frequencies (harmonic, cm-1): 33, 72, 110, 130, 198, 278, 353, 399, 444, 469, 563, 780, 794, 839, 867, 886, 898, 942, 968, 982, 1014, 1056, 1068, 1081, 1103, 1135, 1148, 1161, 1178, 1206, 1210, 1234, 1268, 1287, 1338, 1346, 1429, 1459, 1475, 1485, 1514, 1536, 1728, 2986, 2988, 3071, 3111, 3147, 3151, 3151, 3201, 3205, 3235, 3249
Zero-point energy: 448 kJ/mol
Entropy at 298.15 K (vibrations below 60 cm^-1 counted as 60): 396.6 J/(mol K)
Rotational constants (GHz): 4.712, 0.682, 0.634

C(=N/COc1ccccc1)/[C@H]1CO1, C10H11NO2:

Frequencies (harmonic, cm-1): 29, 40, 59, 98, 183, 229, 244, 298, 313, 386, 421, 482, 509, 521, 560, 621, 705, 726, 768, 798, 838, 862, 880, 887, 906, 963, 980, 997, 998, 1015, 1042, 1064, 1081, 1097, 1119, 1146, 1157, 1171, 1180, 1197, 1252, 1273, 1310, 1344, 1356, 1361, 1412, 1430, 1491, 1502, 1526, 1534, 1638, 1651, 1730, 3056, 3105, 3113, 3114, 3184, 3191, 3198, 3203, 3209, 3213, 3214
Zero-point energy: 509 kJ/mol
Entropy at 298.15 K (vibrations below 60 cm^-1 counted as 60): 443.4 J/(mol K)
Rotational constants (GHz): 1.239, 0.633, 0.528

C(=N/COc1ccccc1)/c1ccccc1, C14H13NO:

Frequencies (harmonic, cm-1): 26, 48, 55, 71, 117, 173, 188, 250, 304, 391, 399, 414, 420, 466, 480, 514, 561, 615, 625, 646, 693, 704, 714, 764, 767, 798, 839, 846, 871, 909, 936, 972, 980, 996, 1001, 1006, 1016, 1017, 1021, 1045, 1052, 1077, 1102, 1107, 1157, 1170, 1176, 1195, 1208, 1219, 1256, 1303, 1325, 1339, 1360, 1364, 1421, 1422, 1485, 1492, 1529, 1531, 1538, 1626, 1639, 1649, 1651, 1686, 3046, 3090, 3099, 3174, 3183, 3186, 3190, 3197, 3203, 3208, 3211, 3214, 3218
Zero-point energy: 622 kJ/mol
Entropy at 298.15 K (vibrations below 60 cm^-1 counted as 60): 479.4 J/(mol K)
Rotational constants (GHz): 1.617, 0.236, 0.213